## Computed reaction enthalpies from bond strengths (isolated molecules, 298.15 K, bond dissociation enthalpies in kJ/mol, ±2 kJ/mol)

C=Cc1cccc(S(=O)(=O)NCC2CC2)c1 + O → O=S(=O)(NCC1CC1)c1cccc(O)c1 + C=C
Broken: C-C in C=Cc1cccc(S(=O)(=O)NCC2CC2)c1 486.9, O-H in O 496.4
Formed: C-O in O=S(=O)(NCC1CC1)c1cccc(O)c1 466.8, C-H in C=C 462.1
ΔH = 983.3 - 928.9 = 54.4 kJ/mol

CCCP(C)(C)=O + BrBr → CBr + CP(C)(=O)CCBr
Broken: C-C in CCCP(C)(C)=O 370.9, Br-Br in BrBr 192.5
Formed: C-Br in CBr 293.5, C-Br in CP(C)(=O)CCBr 291.1
ΔH = 563.4 - 584.6 = -21.2 kJ/mol